Computed conformers of C1=C(Cc2ccccc2)C1 (isolated molecules, atoms numbered as in the SMILES, hydrogens last, ±0.004 eV)

| conformer | shape | ΔE (eV) |
| --- | --- | --- |
| 1 | C1-C2-C3-C4 1°; C2-C3-C4-C5 -89° | 0.000 |
| 2 | C1-C2-C3-C4 -120°; C2-C3-C4-C5 -91° | 0.012 |